Computed positions (Å) and forces (kcal/mol/Å, ±0.2), distorted molecules. Atoms in the order of the SMILES, hydrogens last

# OB(O)BCc1ccc(C(F)(F)F)cc1

Energy above the relaxed shape: 3.7 kcal/mol

atom	x (Å)	y (Å)	z (Å)	Fx (kcal/mol/Å)	Fy (kcal/mol/Å)	Fz (kcal/mol/Å)
O1	-0.391	0.896	2.787	0.3	-0.2	0.8
B2	0.314	-0.242	3.056	0.0	0.2	-0.1
O3	0.625	-0.386	4.381	0.1	-0.2	0.1
B4	0.775	-1.387	1.878	0.6	-1.8	-0.6
C5	1.886	-1.120	0.795	22.2	-45.5	-21.7
C6	0.931	-0.474	-0.186	0.5	-1.7	-1.2
C7	0.083	-1.259	-0.972	-0.8	0.9	-0.3
C8	-0.848	-0.672	-1.820	-0.1	0.0	0.4
C9	-0.953	0.712	-1.878	0.4	-0.1	0.6
C10	-1.931	1.353	-2.816	-0.5	0.1	-0.5
F11	-2.390	2.514	-2.339	0.1	-0.1	0.1
F12	-2.989	0.569	-3.047	0.4	0.2	0.0
F13	-1.373	1.616	-4.007	0.1	-0.1	0.2
C14	-0.123	1.511	-1.096	-0.8	0.3	-0.9
C15	0.806	0.919	-0.254	1.0	-0.4	0.9
H16	-0.595	0.996	1.857	-0.2	0.1	-0.7
H17	1.090	-1.197	4.583	0.0	0.2	-0.1
H18	0.187	-2.423	1.774	-0.3	0.3	0.2
H19	2.374	-2.102	0.319	-24.4	50.4	24.0
H20	2.662	-0.411	1.075	0.9	-1.8	-0.9
H21	0.157	-2.336	-0.920	0.3	-0.4	0.0
H22	-1.498	-1.288	-2.424	0.0	-0.1	-0.1
H23	-0.207	2.587	-1.145	0.1	-0.2	0.1
H24	1.451	1.539	0.355	-0.1	0.1	-0.1

# C/C=C\OC[C@H]1CO1

Energy above the relaxed shape: 8.4 kcal/mol

atom	x (Å)	y (Å)	z (Å)	Fx (kcal/mol/Å)	Fy (kcal/mol/Å)	Fz (kcal/mol/Å)
C1	3.054	-0.189	-0.762	18.3	62.6	-18.3
C2	2.202	0.661	0.156	-10.0	-36.8	-4.8
C3	0.976	0.276	0.530	-2.8	32.5	13.5
O4	0.420	-0.862	0.066	-29.4	-17.7	-6.9
C5	-0.989	-0.979	0.321	7.9	-5.2	74.4
C6	-1.823	0.044	-0.322	0.5	-7.2	-14.2
C7	-3.146	0.392	0.158	27.1	0.9	24.6
O8	-2.011	1.268	0.359	-4.3	5.1	-8.9
H9	2.508	-0.994	-1.177	-9.8	-21.2	-3.1
H10	3.975	-0.502	-0.265	-4.0	-3.9	-2.7
H11	3.365	0.477	-1.647	-5.4	-22.7	26.8
H12	2.589	1.532	0.615	8.7	16.3	4.8
H13	0.334	0.888	1.199	13.0	-11.4	-11.0
H14	-1.199	-0.867	1.461	13.0	-4.9	-36.0
H15	-1.293	-1.995	0.085	4.2	1.1	-9.7
H16	-1.638	0.087	-1.372	0.3	12.3	-17.5
H17	-3.890	0.732	-0.494	-19.2	11.7	-22.0
H18	-3.477	-0.001	1.089	-8.0	-11.5	11.2

# FC(F)(F)OCOCOCOC(F)(F)F

Energy above the relaxed shape: 7.6 kcal/mol

atom	x (Å)	y (Å)	z (Å)	Fx (kcal/mol/Å)	Fy (kcal/mol/Å)	Fz (kcal/mol/Å)
F1	-1.874	0.878	-1.445	-3.1	-8.0	-6.9
C2	-1.376	2.084	-1.197	-37.3	2.3	17.0
F3	-0.792	2.532	-2.274	4.9	5.8	-4.0
F4	-2.453	2.872	-0.901	11.0	-4.7	-11.6
O5	-0.534	2.072	-0.179	30.3	3.2	4.1
C6	-0.997	1.582	1.078	44.7	-6.9	-3.7
O7	-0.857	0.217	1.223	15.8	-9.3	-5.8
C8	0.403	-0.219	1.674	16.9	30.0	-1.9
O9	1.515	0.135	0.793	-44.6	-26.3	17.7
C10	1.421	-0.541	-0.413	45.8	1.0	10.8
O11	1.790	-1.948	-0.237	-6.2	30.9	3.7
C12	0.922	-2.789	-0.785	-24.6	10.2	5.3
F13	1.335	-3.983	-0.552	11.5	-39.3	2.5
F14	-0.343	-2.700	-0.255	18.2	6.9	-9.3
F15	0.796	-2.616	-2.101	-4.0	2.3	-2.8
H16	-2.001	1.763	1.164	-56.5	15.4	5.6
H17	-0.408	2.136	1.803	0.6	-0.8	1.6
H18	0.665	0.277	2.607	-0.2	1.8	0.4
H19	0.296	-1.273	1.842	4.3	-12.2	-6.4
H20	0.465	-0.506	-0.864	-23.4	4.8	-8.2
H21	2.198	-0.065	-1.006	-4.1	-7.2	-8.3

# C=CC1=C[C@H]1C(C)C

Energy above the relaxed shape: 10.2 kcal/mol

atom	x (Å)	y (Å)	z (Å)	Fx (kcal/mol/Å)	Fy (kcal/mol/Å)	Fz (kcal/mol/Å)
C1	1.479	-2.187	-0.698	71.2	-13.8	5.4
C2	1.761	-1.527	0.439	-43.5	5.0	-18.7
C3	0.774	-0.676	1.072	9.7	-30.7	-34.5
C4	0.403	0.025	2.066	-6.2	48.0	57.1
C5	-0.649	-0.126	1.022	-12.0	-39.7	-2.6
C6	-1.071	0.935	0.016	40.9	-10.3	6.2
C7	-1.565	0.313	-1.259	-81.6	-6.6	25.6
C8	0.092	1.885	-0.286	-23.4	-5.0	-11.1
H9	0.574	-2.090	-1.190	-37.6	4.2	-16.5
H10	2.283	-2.787	-1.214	-25.0	13.8	17.3
H11	2.682	-1.616	0.927	30.1	-3.7	12.1
H12	0.632	0.515	3.028	-3.4	-11.6	-18.0
H13	-1.452	-0.895	1.249	16.2	22.6	-7.5
H14	-1.840	1.484	0.491	-24.0	17.0	7.1
H15	-2.420	-0.420	-1.062	23.1	18.8	1.1
H16	-2.045	1.056	-1.895	10.0	1.5	-6.8
H17	-0.856	-0.262	-1.746	38.5	-17.0	-26.4
H18	0.900	1.383	-0.778	11.2	-10.4	-5.0
H19	-0.258	2.651	-0.959	-2.5	8.6	-6.3
H20	0.467	2.362	0.582	8.4	9.3	21.5